# Computed conformers of COC(=O)[C@]1([N+](=O)[O-])C[C@@H](C)C1 (isolated molecules, atoms numbered as in the SMILES, hydrogens last, ±0.4 kJ/mol)

conformer,shape,energy above the lowest (kJ/mol)
1,C1-O2-C3-O4 3°; O2-C3-C5-N6 40°; C3-C5-N6-O7 63°,0.0
2,C1-O2-C3-O4 0°; O2-C3-C5-N6 180°; C3-C5-N6-O7 -90°,5.0
3,C1-O2-C3-O4 1°; O2-C3-C5-N6 1°; C3-C5-N6-O7 89°,5.9